**Conformers (calculated, gas phase, atoms numbered as in the SMILES, hydrogens last, ±0.1 kcal/mol)**

Cl[C@@H]1CC[C@@H](Br)C1

conformer: shape; relative energy (kcal/mol)
1: differs in other angles; 0.00
2: differs in other angles; 0.04

Cl[C@@H]1CC[C@H](Cl)C1

1: differs in other angles; 0.00
2: differs in other angles; 0.05

FC(F)(F)[C@@H]1CC[C@@H](C(F)(F)F)C1

conformer: shape | relative energy (kcal/mol)
1: F1-C2-C5-C6 -60°; C7-C8-C9-F10 60° | 0.00
2: F1-C2-C5-C6 177°; C7-C8-C9-F10 -59° | 0.21

F[C@@H]1CC[C@@H](C(F)(F)F)C1

conformer: shape; relative energy (kcal/mol)
1: C4-C5-C6-F7 -64°; 0.00
2: C4-C5-C6-F7 180°; 0.43
3: C4-C5-C6-F7 -57°; 1.86

F[C@@H]1CC[C@H](C(F)(F)F)C1

1: C4-C5-C6-F7 59°; 0.00
2: C4-C5-C6-F7 64°; 1.10
3: C4-C5-C6-F7 63°; 2.34

F[C@@H]1CC[C@H](S)C1

1: C4-C5-S6-H14 -62°; 0.00
2: C4-C5-S6-H14 -63°; 0.18
3: C4-C5-S6-H14 68°; 0.23
4: C4-C5-S6-H14 177°; 1.67